Conformers of C[S@](=O)[C@@H]1CC[C@H]([SiH3])CC1 (computed, isolated molecules, atoms numbered as in the SMILES, hydrogens last, machine-learned potential, ±0.1 kcal/mol)

conformer	shape	ΔE (kcal/mol)
1	C1-S2-C4-C5 -173°; S2 on C4 equatorial; Si8 on C7 axial	0.00
2	C1-S2-C4-C5 -66°	3.14
3	C1-S2-C4-C5 -66°	3.17
4	C1-S2-C4-C5 -165°	3.84
5	C1-S2-C4-C5 -169°	4.30